Vibrations (computed, gas phase, harmonic):

C[C@@H]1CCC(=O)[C@@H](C(N)=O)C1, C8H13NO2:

Frequencies (harmonic, cm-1): 38, 63, 102, 165, 203, 236, 281, 288, 299, 357, 402, 430, 434, 498, 526, 573, 653, 698, 730, 769, 798, 831, 904, 928, 962, 980, 1031, 1066, 1104, 1112, 1122, 1164, 1174, 1221, 1255, 1280, 1297, 1308, 1336, 1347, 1363, 1371, 1396, 1414, 1416, 1467, 1478, 1502, 1507, 1507, 1629, 1753, 1770, 3014, 3020, 3023, 3027, 3042, 3065, 3079, 3098, 3103, 3115, 3115, 3593, 3734
Zero-point energy: 5.614 eV
Entropy at 298.15 K (vibrations below 60 cm^-1 counted as 60): 429.5 J/(mol K)
Rotational constants (GHz): 1.553, 0.971, 0.699

C[C@@H]1CCC(=O)[C@H](C(N)=O)C1, C8H13NO2:

Frequencies (harmonic, cm-1): 38, 74, 123, 175, 210, 235, 268, 316, 336, 374, 412, 426, 454, 477, 562, 615, 672, 726, 761, 782, 835, 855, 912, 943, 965, 1006, 1024, 1053, 1084, 1117, 1123, 1147, 1166, 1200, 1251, 1270, 1286, 1317, 1334, 1348, 1377, 1389, 1399, 1407, 1418, 1480, 1492, 1505, 1507, 1508, 1612, 1747, 1766, 3002, 3020, 3026, 3032, 3037, 3046, 3083, 3103, 3107, 3116, 3123, 3536, 3702
Zero-point energy: 5.630 eV
Entropy at 298.15 K (vibrations below 60 cm^-1 counted as 60): 423.9 J/(mol K)
Rotational constants (GHz): 1.646, 0.856, 0.618

C[C@@H]1CCC(=O)[C@@H](C)C1, C8H14O:

Frequencies (harmonic, cm-1): 78, 133, 197, 214, 225, 280, 302, 345, 375, 434, 447, 557, 606, 708, 740, 793, 845, 881, 935, 953, 976, 1010, 1023, 1045, 1081, 1116, 1152, 1157, 1174, 1193, 1246, 1274, 1311, 1338, 1349, 1365, 1379, 1391, 1403, 1418, 1420, 1479, 1490, 1497, 1499, 1504, 1512, 1513, 1769, 3012, 3020, 3027, 3035, 3040, 3042, 3045, 3068, 3080, 3110, 3112, 3120, 3120, 3133
Zero-point energy: 5.647 eV
Entropy at 298.15 K (vibrations below 60 cm^-1 counted as 60): 386.5 J/(mol K)
Rotational constants (GHz): 2.388, 1.432, 1.049

C[C@@H]1CCC(=O)[C@H](CO)C1, C8H14O2:

Frequencies (harmonic, cm-1): 76, 101, 165, 185, 220, 236, 280, 297, 356, 400, 430, 481, 501, 546, 597, 706, 740, 813, 854, 919, 939, 953, 998, 1027, 1048, 1078, 1089, 1107, 1134, 1148, 1168, 1202, 1235, 1256, 1273, 1289, 1326, 1336, 1356, 1383, 1394, 1402, 1410, 1417, 1440, 1476, 1490, 1503, 1506, 1508, 1510, 1756, 2999, 3009, 3011, 3023, 3024, 3030, 3034, 3069, 3080, 3094, 3104, 3114, 3120, 3799
Zero-point energy: 5.800 eV
Entropy at 298.15 K (vibrations below 60 cm^-1 counted as 60): 406.5 J/(mol K)
Rotational constants (GHz): 2.323, 0.912, 0.703

C[C@@H]1CCC(=O)[C@@H](N(C)C)C1, C9H17NO:

Frequencies (harmonic, cm-1): 70, 88, 104, 157, 208, 237, 245, 248, 299, 329, 350, 354, 410, 440, 468, 483, 527, 622, 745, 766, 802, 832, 916, 918, 964, 980, 1006, 1025, 1064, 1070, 1111, 1116, 1124, 1148, 1154, 1192, 1217, 1242, 1272, 1280, 1296, 1313, 1330, 1352, 1358, 1368, 1396, 1402, 1416, 1445, 1470, 1477, 1488, 1497, 1500, 1504, 1506, 1507, 1516, 1522, 1775, 2947, 2955, 2957, 3016, 3023, 3026, 3039, 3053, 3078, 3081, 3082, 3090, 3100, 3109, 3126, 3126, 3132
Zero-point energy: 6.879 eV
Entropy at 298.15 K (vibrations below 60 cm^-1 counted as 60): 435.5 J/(mol K)
Rotational constants (GHz): 1.409, 0.990, 0.706

C[C@@H]1CCC(=O)[C@H](N(C)C)C1, C9H17NO:

Frequencies (harmonic, cm-1): 63, 95, 124, 177, 204, 208, 236, 238, 252, 293, 322, 358, 390, 429, 446, 490, 507, 613, 712, 750, 829, 843, 897, 934, 946, 985, 1026, 1040, 1074, 1082, 1109, 1116, 1126, 1140, 1160, 1189, 1196, 1240, 1257, 1280, 1309, 1323, 1338, 1342, 1354, 1385, 1398, 1407, 1416, 1441, 1470, 1477, 1489, 1492, 1502, 1505, 1507, 1508, 1520, 1534, 1772, 2991, 2999, 3000, 3012, 3021, 3028, 3030, 3033, 3073, 3078, 3086, 3088, 3104, 3108, 3113, 3116, 3126
Zero-point energy: 6.873 eV
Entropy at 298.15 K (vibrations below 60 cm^-1 counted as 60): 439.1 J/(mol K)
Rotational constants (GHz): 1.779, 0.791, 0.638